**Calculated tautomeric equilibria (gas phase, 298.15 K, machine-learned potential, ±0.018 eV)**

| tautomer A | tautomer B | ΔH (A to B) (eV) | ΔG (A to B) (eV) | B at equilibrium (%) |
| --- | --- | --- | --- | --- |
| CS(=O)(=O)NC=C(N)O | CS(=O)(=O)NCC(N)=O | -0.786 | -0.802 | >99 |
| CS(=O)(=O)NCC(=N)O | CS(=O)(=O)NCC(N)=O | -0.540 | -0.546 | >99 |